# Proton affinities, computed (gas phase, 298.15 K, from a machine-learned potential, ±0.02 eV)

## OC(S)OC(F)(F)F

ion formed: atom, proton affinity (eV)
OC([SH2+])OC(F)(F)F: S, 7.715

## O=[N+]([O-])CNCBr

O=[N+]([O-])C[NH2+]CBr: N, 8.411

## O=C(O)NBr

OC(=[OH+])NBr: O, 8.448
O=C([OH2+])NBr: O, 7.123

## CC(CS)N=[N+]=[N-]

CC(C[SH2+])N=[N+]=[N-]: S, 8.299

## CSCOC(=O)CS

CSCOC(=[OH+])CS: O, 8.690
C[SH+]COC(=O)CS: S, 8.558
CSCOC(=O)C[SH2+]: S, 8.137
CSC[OH+]C(=O)CS: O, 8.002

## CSc1ccc(CN)o1

CSc1ccc(C[NH3+])o1: N, 9.508
C[SH+]c1ccc(CN)o1: S, 8.639

## CC(=O)CC(=O)NCS

CC(=O)CC(=[OH+])NCS: O, 9.310

## C=CC(C)CCOC

C=CC(C)CC[OH+]C: O, 8.884

## COC(C)=NCN(C)C

COC(C)=NC[NH+](C)C: N, 10.208
COC(C)=[NH+]CN(C)C: N, 10.051

## CC(CCS)P(=O)(O)O

CC(CCS)P(O)(O)=[OH+]: O, 9.317

## CCC=CCOC

CCC=CC[OH+]C: O, 8.633

## COC1CCC(C=O)C1

C[OH+]C1CCC(C=O)C1: O, 9.238